## Dissociation curves, computed (gas phase, molecules kept rigid in the shapes that they have in contact, zero with the same shapes far apart, machine-learned potential, ±0.4 kJ/mol)

### Cl[C@@H]1CCCO1 and CO, O···H

| distance (Å) | interaction energy (kJ/mol) |
| --- | --- |
| 1.53 | -6 |
| 1.73 | -22 |
| 1.93 | -26 |
| 2.13 | -24 |
| 2.33 | -21 |
| 2.63 | -15 |
| 2.93 | -11 |
| 3.43 | -6 |
| 3.93 | -4 |
| 4.93 | -2 |
| 5.93 | -1 |
| 7.93 | 0 |

### C#CC[C@@H](C)O and c1cnc[nH]1, H···N

| distance (Å) | interaction energy (kJ/mol) |
| --- | --- |
| 1.51 | -15 |
| 1.71 | -34 |
| 1.91 | -38 |
| 2.11 | -36 |
| 2.31 | -31 |
| 2.61 | -24 |
| 2.91 | -18 |
| 3.41 | -12 |
| 3.91 | -8 |
| 4.91 | -4 |
| 5.91 | -2 |
| 7.91 | -1 |

### CO[SiH2]S and Nc1ccccc1, S···N

| distance (Å) | interaction energy (kJ/mol) |
| --- | --- |
| 3.10 | -17 |
| 3.30 | -27 |
| 3.50 | -29 |
| 3.70 | -28 |
| 3.90 | -25 |
| 4.20 | -19 |
| 4.50 | -15 |
| 5.00 | -9 |
| 5.50 | -5 |
| 6.50 | -2 |
| 7.50 | 0 |
| 9.50 | 0 |

### CN(CBr)N=O and Fc1ccccc1, Br···C

| distance (Å) | interaction energy (kJ/mol) |
| --- | --- |
| 3.43 | -12 |
| 3.63 | -19 |
| 3.83 | -21 |
| 4.03 | -20 |
| 4.23 | -18 |
| 4.53 | -14 |
| 4.83 | -11 |
| 5.33 | -7 |
| 5.83 | -5 |
| 6.83 | -2 |
| 7.83 | -1 |
| 9.83 | 0 |

### [C-]#N and C1CCCCC1, N···C

| distance (Å) | interaction energy (kJ/mol) |
| --- | --- |
| 3.05 | -23 |
| 3.25 | -30 |
| 3.45 | -32 |
| 3.65 | -31 |
| 3.85 | -28 |
| 4.15 | -24 |
| 4.45 | -19 |
| 4.95 | -14 |
| 5.45 | -9 |
| 6.45 | -5 |
| 7.45 | -2 |
| 9.45 | -1 |

### C=C/C=C/C[SiH3] and c1ccccc1, Si···C

| distance (Å) | interaction energy (kJ/mol) |
| --- | --- |
| 3.30 | -10 |
| 3.50 | -17 |
| 3.70 | -18 |
| 3.90 | -17 |
| 4.10 | -15 |
| 4.40 | -12 |
| 4.70 | -9 |
| 5.20 | -6 |
| 5.70 | -4 |
| 6.70 | -2 |
| 7.70 | -1 |
| 9.70 | 0 |